# Heats of reaction, calculated (gas phase, 298.15 K, from a machine-learned potential, ±0.7 kcal/mol)

reaction                                                                                          type                                               heat of reaction (kcal/mol)  ΔG (kcal/mol)  log10 K
ethane, CC + CCN1CCN(O)CC1 = CC(C)N1CCN(O)CC1 + methane, C                                        reverse of the exchange of groups with methane     -3.4                         -2.3           1.7
CC(CCl)N1CCN(S(C)(=O)=O)CC1 + hydrogen chloride, Cl = CC(C)N1CCN(S(C)(=O)=O)CC1 + chlorine, ClCl  reverse of the chlorination of a saturated carbon  27.7                         27.1           -19.9
CC(C)(Cl)N1CCN(S)CC1 + hydrogen chloride, Cl = CC(C)N1CCN(S)CC1 + chlorine, ClCl                  reverse of the chlorination of a saturated carbon  33.8                         33.3           -24.4
CC(Cl)N1CCN(Br)CC1 + hydrogen chloride, Cl = CCN1CCN(Br)CC1 + chlorine, ClCl                      reverse of the chlorination of a saturated carbon  35.7                         34.9           -25.6
CC(Cl)N1CCN(C(=O)O)CC1 + hydrogen chloride, Cl = CCN1CCN(C(=O)O)CC1 + chlorine, ClCl              reverse of the chlorination of a saturated carbon  35.7                         34.8           -25.5
ethane, CC + CC(=O)N1CCN(C)CC1 = CCN1CCN(C(C)=O)CC1 + methane, C                                  reverse of the exchange of groups with methane     -3.5                         -2.7           2.0